Calculated conformers (isolated molecules, atoms numbered as in the SMILES, hydrogens last, machine-learned potential, ±0.1 kcal/mol):

**N#Cc1ccc(-c2ncccc2O)cc1**

{"conformer": "1", "shape": "C5-C6-C7-N8 42°; C11-C12-O13-H21 -171°", "delta_e_kcal_per_mol": 0.00}
{"conformer": "2", "shape": "C5-C6-C7-N8 29°; C11-C12-O13-H21 -4°", "delta_e_kcal_per_mol": 0.99}

**N#Cc1cccnc1C(=O)N=[N+]=[N-]**

{"conformer": "1", "shape": "N7-C8-C9-O10 172°; C8-C9-N11-N12 180°", "delta_e_kcal_per_mol": 0.00}
{"conformer": "2", "shape": "N7-C8-C9-O10 -47°; C8-C9-N11-N12 177°", "delta_e_kcal_per_mol": 1.31}

16
N#Cc1cccnc1C(=O)N=[N+]=[N-] conformer 1, 0.00 kcal/mol
N -1.0769 -1.3681 2.9932
C -0.6439 -0.7614 2.1073
C -0.0768 0.1283 1.1353
C 0.4303 1.3463 1.5927
C 0.9756 2.2314 0.6804
C 0.9936 1.8717 -0.6630
N 0.5114 0.7174 -1.1167
C -0.0105 -0.1379 -0.2400
C -0.5299 -1.4350 -0.7777
O -0.9014 -2.3364 -0.0666
N -0.5325 -1.4719 -2.1876
N -0.9707 -2.5683 -2.6071
N -1.3456 -3.5097 -3.0887
H 0.3879 1.5764 2.6470
H 1.3777 3.1812 0.9989
H 1.4115 2.5358 -1.4075

16
N#Cc1cccnc1C(=O)N=[N+]=[N-] conformer 2, 1.31 kcal/mol
N -0.5787 1.0086 -2.9242
C -0.5810 0.4908 -1.8888
C -0.6575 -0.1625 -0.6147
C -1.6553 -1.1142 -0.3986
C -1.7425 -1.7139 0.8445
C -0.8424 -1.3290 1.8329
N 0.1042 -0.4096 1.6491
C 0.2003 0.1527 0.4468
C 1.2852 1.1839 0.3205
O 1.4697 2.0568 1.1261
N 2.0500 0.9746 -0.8489
N 2.9264 1.8590 -0.9991
N 3.7379 2.6004 -1.2181
H -2.3397 -1.3633 -1.1961
H -2.4947 -2.4599 1.0509
H -0.8820 -1.7744 2.8177

**N#Cc1cccnc1C(F)F**

{"conformer": "1", "shape": "N7-C8-C9-F10 -120°", "delta_e_kcal_per_mol": 0.00}
{"conformer": "2", "shape": "N7-C8-C9-F10 59°", "delta_e_kcal_per_mol": 1.17}

15
N#Cc1cccnc1C(F)F conformer 1, 0.00 kcal/mol
N -0.0378 1.6181 2.9021
C -0.1395 1.0087 1.9235
C -0.3233 0.2265 0.7363
C -1.4725 -0.5478 0.5960
C -1.6300 -1.3022 -0.5557
C -0.6360 -1.2549 -1.5233
N 0.4698 -0.5146 -1.4041
C 0.6191 0.2074 -0.2994
C 1.8895 1.0135 -0.2350
F 2.6273 0.6356 0.8372
F 1.6021 2.3285 -0.0799
H -2.2162 -0.5510 1.3790
H -2.5054 -1.9161 -0.7030
H -0.7240 -1.8304 -2.4343
H 2.4769 0.8787 -1.1393

15
N#Cc1cccnc1C(F)F conformer 2, 1.17 kcal/mol
N -2.3806 -2.2105 0.7777
C -1.4465 -1.5544 0.5829
C -0.2888 -0.7428 0.3451
C 0.9667 -1.1753 0.7782
C 2.0593 -0.3651 0.5357
C 1.8586 0.8437 -0.1278
N 0.6681 1.2646 -0.5473
C -0.3842 0.4842 -0.3155
C -1.7088 1.0046 -0.8196
F -1.6407 1.1867 -2.1580
F -1.9695 2.2051 -0.2551
H 1.0644 -2.1214 1.2895
H 3.0497 -0.6562 0.8509
H 2.6923 1.5020 -0.3317
H -2.5400 0.3347 -0.6051

**N#Cc1cccnc1C=[N+]=[N-]**

{"conformer": "1", "shape": "N7-C8-C9-N10 0°", "delta_e_kcal_per_mol": 0.00}
{"conformer": "2", "shape": "N7-C8-C9-N10 172°", "delta_e_kcal_per_mol": 3.56}

15
N#Cc1cccnc1C=[N+]=[N-] conformer 1, 0.00 kcal/mol
N -1.4386 1.4753 2.7425
C -1.1798 0.9376 1.7491
C -0.8134 0.2790 0.5346
C -1.7816 -0.2119 -0.3346
C -1.3768 -0.8451 -1.4982
C -0.0111 -0.9589 -1.7388
N 0.9330 -0.4961 -0.9236
C 0.5492 0.1196 0.2042
C 1.5758 0.6203 1.0786
N 2.8229 0.4452 0.7200
N 3.8891 0.2813 0.3869
H -2.8274 -0.0930 -0.0913
H -2.0929 -1.2407 -2.2011
H 0.3455 -1.4482 -2.6358
H 1.4062 1.1354 2.0074

15
N#Cc1cccnc1C=[N+]=[N-] conformer 2, 3.56 kcal/mol
N -1.3832 -0.2346 2.8886
C -1.0194 -0.2319 1.7884
C -0.5799 -0.2536 0.4277
C -1.3674 -0.9085 -0.5179
C -0.9347 -0.9768 -1.8293
C 0.2867 -0.3868 -2.1382
N 1.0500 0.2527 -1.2588
C 0.6334 0.3388 0.0176
C 1.5487 1.0689 0.8576
N 1.2985 1.4201 2.0932
N 1.1271 1.7516 3.1618
H -2.2987 -1.3597 -0.2074
H -1.5149 -1.4769 -2.5888
H 0.6736 -0.4279 -3.1482
H 2.4802 1.4246 0.4538

**N#Cc1cccnc1CC(=O)O**

{"conformer": "1", "shape": "N7-C8-C9-C10 -104°; C8-C9-C10-O11 -3°; C9-C10-O12-H18 179°", "delta_e_kcal_per_mol": 0.00}
{"conformer": "2", "shape": "N7-C8-C9-C10 -87°; C8-C9-C10-O11 152°; C9-C10-O12-H18 -177°", "delta_e_kcal_per_mol": 1.07}
{"conformer": "3", "shape": "N7-C8-C9-C10 0°; C8-C9-C10-O11 -180°; C9-C10-O12-H18 -1°; hydrogen bond O12-H···N7 1.73 Å", "delta_e_kcal_per_mol": 1.55}
{"conformer": "4", "shape": "N7-C8-C9-C10 -100°; C8-C9-C10-O11 -5°; C9-C10-O12-H18 0°", "delta_e_kcal_per_mol": 5.15}

18
N#Cc1cccnc1CC(=O)O conformer 1, 0.00 kcal/mol
N 1.4331 1.1193 -2.5677
C 0.5844 0.8313 -1.8342
C -0.4507 0.4368 -0.9265
C -1.7307 0.9723 -1.0325
C -2.6957 0.5493 -0.1336
C -2.3389 -0.3913 0.8235
N -1.1131 -0.9107 0.9346
C -0.1785 -0.5031 0.0780
C 1.1950 -1.0739 0.2523
C 2.1352 -0.0787 0.8902
O 1.8648 1.0539 1.1823
O 3.3460 -0.6274 1.0948
H -1.9516 1.6998 -1.7996
H -3.7028 0.9351 -0.1726
H -3.0672 -0.7485 1.5391
H 1.6338 -1.3717 -0.7012
H 1.1408 -1.9555 0.8871
H 3.8962 0.0631 1.4860

18
N#Cc1cccnc1CC(=O)O conformer 2, 1.07 kcal/mol
N 0.9394 -1.7602 -2.5768
C 0.6642 -1.4559 -1.4938
C 0.3390 -1.0679 -0.1539
C -0.0643 -2.0243 0.7752
C -0.3723 -1.6072 2.0583
C -0.2607 -0.2544 2.3559
N 0.1255 0.6696 1.4741
C 0.4200 0.2768 0.2345
C 0.8224 1.3587 -0.7240
C -0.3451 2.0214 -1.4201
O -0.3463 3.1533 -1.8168
O -1.3843 1.1805 -1.5856
H -0.1309 -3.0631 0.4869
H -0.6883 -2.3095 2.8143
H -0.4889 0.1092 3.3489
H 1.4656 0.9638 -1.5120
H 1.3627 2.1364 -0.1931
H -2.0577 1.6729 -2.0721

18
N#Cc1cccnc1CC(=O)O conformer 3, 1.55 kcal/mol
N 1.8532 0.3270 3.0139
C 1.0003 0.1103 2.2611
C -0.0508 -0.1548 1.3246
C -1.2837 -0.6195 1.7690
C -2.2803 -0.8645 0.8361
C -1.9979 -0.6316 -0.4992
N -0.8127 -0.1843 -0.9277
C 0.1593 0.0561 -0.0495
C 1.4947 0.5591 -0.5320
C 1.7569 0.8076 -2.0188
O 2.8371 1.2025 -2.3611
O 0.7770 0.5795 -2.8881
H -1.4478 -0.7816 2.8242
H -3.2512 -1.2264 1.1360
H -2.7411 -0.8052 -1.2647
H 2.2744 -0.1295 -0.2014
H 1.7231 1.4993 -0.0269
H -0.0103 0.2560 -2.3955

18
N#Cc1cccnc1CC(=O)O conformer 4, 5.15 kcal/mol
N -2.1221 2.3306 -0.4620
C -1.6392 1.3668 -0.0383
C -1.0353 0.1592 0.4391
C -1.5369 -0.4938 1.5611
C -0.9198 -1.6642 1.9698
C 0.1626 -2.1320 1.2360
N 0.6514 -1.5134 0.1579
C 0.0684 -0.3824 -0.2335
C 0.6755 0.3131 -1.4129
C 1.5690 1.4637 -0.9750
O 1.7015 1.8254 0.1555
O 2.2291 2.0808 -1.9786
H -2.3855 -0.0864 2.0907
H -1.2686 -2.2063 2.8354
H 0.6655 -3.0458 1.5221
H -0.0935 0.7178 -2.0746
H 1.2714 -0.4078 -1.9719
H 2.0066 1.6749 -2.8210

**N#Cc1cccnc1O**

{"conformer": "1", "shape": "N7-C8-O9-H13 0°", "delta_e_kcal_per_mol": 0.00}
{"conformer": "2", "shape": "N7-C8-O9-H13 -180°", "delta_e_kcal_per_mol": 2.67}

13
N#Cc1cccnc1O conformer 1, 0.00 kcal/mol
N 0.0666 2.7689 2.1277
C 0.0477 1.8653 1.4040
C 0.0315 0.7722 0.4832
C 0.2252 0.9706 -0.8784
C 0.2017 -0.1240 -1.7328
C -0.0161 -1.3773 -1.1839
N -0.2055 -1.5898 0.1237
C -0.1811 -0.5429 0.9277
O -0.3703 -0.7489 2.2367
H 0.3912 1.9709 -1.2503
H 0.3495 -0.0082 -2.7948
H -0.0426 -2.2585 -1.8098
H -0.4978 -1.6986 2.3469

13
N#Cc1cccnc1O conformer 2, 2.67 kcal/mol
N 2.9176 -1.6612 -0.1490
C 1.9053 -1.1151 -0.0016
C 0.6657 -0.4109 0.0693
C -0.0958 -0.3548 1.2318
C -1.2878 0.3496 1.2106
C -1.6601 0.9659 0.0223
N -0.9439 0.9237 -1.1030
C 0.1919 0.2506 -1.0805
O 0.8718 0.2368 -2.2360
H 0.2504 -0.8566 2.1233
H -1.9141 0.4207 2.0858
H -2.5843 1.5251 -0.0367
H 1.6833 -0.2737 -2.1363